# Calculated bond strengths of [O-][N+]#CC1CCC1 (gas phase, 298.15 K, ±0.019 eV)

| bond | radicals formed | bond dissociation enthalpy (eV) |
| --- | --- | --- |
| C-H | [O-][N+]#CC1[CH]CC1 + hydrogen atom, [H] | 4.408 |
| C-H | [O-][N+]#CC1C[CH]C1 + hydrogen atom, [H] | 4.367 |
| C-C | [C]#[N+][O-] + [CH]1CCC1 | 4.252 |
| C-H | [O-][N+]#C[C]1CCC1 + hydrogen atom, [H] | 3.772 |